**Conformers (calculated, gas phase, atoms numbered as in the SMILES, hydrogens last, from a machine-learned potential, ±0.4 kJ/mol)**

C#C[C@]1(O)CCN[C@@H]2N[C@](CN)(OC(F)(F)F)[C@]21F

conformer	shape	energy above the lowest (kJ/mol)
1	C2-C3-O4-H21 -36°; N9-C10-C11-N12 -57°; C10-C11-N12-H31 -74°; N9-C10-O13-C14 -177°; C10-O13-C14-F15 38°; C2 on C3 equatorial; O4 on C3 axial; N9 on C8 equatorial; C10 on C18 equatorial; F19 on C18 axial	0.00
2	C2-C3-O4-H21 59°; N9-C10-C11-N12 160°; C10-C11-N12-H31 54°; N9-C10-O13-C14 76°; C10-O13-C14-F15 80°; C2 on C3 equatorial; O4 on C3 axial; N9 on C8 equatorial; C10 on C18 equatorial; F19 on C18 axial; hydrogen bond O4-H···N12 1.93 Å	0.62
3	C2-C3-O4-H21 98°; N9-C10-C11-N12 53°; C10-C11-N12-H31 175°; N9-C10-O13-C14 180°; C10-O13-C14-F15 159°; C2 on C3 equatorial; O4 on C3 axial; N9 on C8 equatorial; C10 on C18 equatorial; F19 on C18 axial; hydrogen bond O4-H···N12 1.86 Å	7.49
4	C2-C3-O4-H21 62°; N9-C10-C11-N12 149°; C10-C11-N12-H31 180°; N9-C10-O13-C14 -177°; C10-O13-C14-F15 -77°; C2 on C3 equatorial; O4 on C3 axial; N9 on C8 equatorial; C10 on C18 equatorial; F19 on C18 axial; hydrogen bond O4-H···N12 1.89 Å	13.61
5	C2-C3-O4-H21 66°; N9-C10-C11-N12 160°; C10-C11-N12-H31 72°; N9-C10-O13-C14 -170°; C10-O13-C14-F15 36°; hydrogen bond O4-H···N12 1.87 Å	18.64

C#C[C@]1(O)CNCC[C@H](Cl)[C@@H]1C(F)(F)F

conformer	shape	energy above the lowest (kJ/mol)
1	C2-C3-O4-H17 -162°; C9-C11-C12-F13 62°	0.00
2	C2-C3-O4-H17 -36°; C9-C11-C12-F13 63°	1.67
3	C2-C3-O4-H17 -148°; C9-C11-C12-F13 43°; hydrogen bond O4-H···N6 2.21 Å	3.56
4	C2-C3-O4-H17 53°; C9-C11-C12-F13 179°	13.34

C#C[C@]1(O)CNCC[C@@H](Cl)[C@H]1C(F)(F)F

conformer	shape	energy above the lowest (kJ/mol)
1	C2-C3-O4-H17 -160°; C9-C11-C12-F13 -165°; hydrogen bond O4-H···N6 2.15 Å	0.00
2	C2-C3-O4-H17 53°; C9-C11-C12-F13 81°	0.60
3	C2-C3-O4-H17 65°; C9-C11-C12-F13 -36°	3.96
4	C2-C3-O4-H17 -43°; C9-C11-C12-F13 -159°	4.86
5	C2-C3-O4-H17 -180°; C9-C11-C12-F13 77°	6.96